## Electron affinities of radicals (calculated, isolated molecules, 298.15 K, ±0.02 eV)

radical: anion, electron affinity (eV)
CC(C)C1CN([S])CCO1: CC(C)C1CN([S-])CCO1, 1.483
[CH2]S(=O)(=O)N1CCOC(C(C)C)C1: [CH2-]S(=O)(=O)N1CCOC(C(C)C)C1, 2.341